## Electron affinities of radicals, calculated (isolated molecules, 298.15 K, from a machine-learned potential, ±2 kJ/mol)

radical: anion, electron affinity (kJ/mol)
CC(=O)NC1(C=Nc2ccccc2)CCCC[N]C1: CC(=O)NC1(C=Nc2ccccc2)CCCC[N-]C1, 163.9
[CH2]C(=O)NCCC(CN(C)C)SC: [CH2-]C(=O)NCCC(CN(C)C)SC, 173.1
C[CH]S(=O)(=O)NCC(C)C: C[CH-]S(=O)(=O)NCC(C)C, 182.4
CC(C)(C)[C]1CC(S)CCC1=O: CC(C)(C)[C-]1CC(S)CCC1=O, 182.5
[CH2]C(=O)NC1(C=Nc2ccccc2)CCCCNC1: [CH2-]C(=O)NC1(C=Nc2ccccc2)CCCCNC1, 187.7
CC(C)(C)C1CC(S)C[CH]C1=O: CC(C)(C)C1CC(S)C[CH-]C1=O, 191.7
O=C1[CH]C(C2CC2)CCN1C(F)(F)F: O=C1[CH-]C(C2CC2)CCN1C(F)(F)F, 194.4
[CH2]C(=O)Oc1cccc(C=CCC=C)c1: C=CCC=Cc1cccc(OC([CH2-])=O)c1, 214.0
CC(C)(C)C1CC([S])CCC1=O: CC(C)(C)C1CC([S-])CCC1=O, 246.3
CSC(CC[N]C(C)=O)CN(C)C: CSC(CC[N-]C(C)=O)CN(C)C, 276.5
CCS(=O)(=O)[N]CC(C)C: CCS(=O)(=O)[N-]CC(C)C, 280.8
[N-]=[N+]=NC(=O)C=C[CH]C=O: [N-]=[N+]=NC(=O)C=C[CH-]C=O, 284.1
CC(=O)[N]C1(C=Nc2ccccc2)CCCCNC1: CC(=O)[N-]C1(C=Nc2ccccc2)CCCCNC1, 313.7
N#C[CH]C(=O)OC(=O)Cc1ccc(Cl)cc1: N#C[CH-]C(=O)OC(=O)Cc1ccc(Cl)cc1, 344.7
O=C(O)C1=Nc2ccc(Cl)cc2[N]1: O=C(O)c1nc2ccc(Cl)cc2[n-]1, 397.2
[O]C(=O)c1nc2ccc(Cl)cc2[nH]1: O=C([O-])c1nc2ccc(Cl)cc2[nH]1, 412.6